Enthalpies of isomers of C11H13NO3S, computed (isolated molecules, 298.15 K, from a machine-learned potential, ±3 kJ/mol)

isomer: enthalpy above the lowest of these (kJ/mol)
CCCC(=S)OCc1ccc([N+](=O)[O-])cc1: 336
CCCC(=O)SCc1ccc([N+](=O)[O-])cc1: 275
Cc1ccc(/C=N/OC(=O)C[S@](C)=O)cc1: 248
C=CO[C@H](/C=C/c1ccncc1)S(C)(=O)=O: 244
COc1ccc(CC(=O)/N=C\[S@](C)=O)cc1: 219
CS(=O)(=O)/C=C/[C@H](C=O)c1ccc(N)cc1: 155
C[S@](=O)/C(O)=C/C(=O)Cc1ccc(N)cc1: 131
C[S@](=O)CC(=O)/C=C(\O)c1ccc(N)cc1: 95
Cc1ccc(/C=N/C(=O)CS(C)(=O)=O)cc1: 88
COc1ccc(CC(=S)OCC(N)=O)cc1: 73
COC(=O)CC(=O)SCc1ccc(N)cc1: 11
CC(=O)OCSC(=O)Cc1ccc(N)cc1: 0